Effects of one substituent (computed, gas phase, 298.15 K, from a machine-learned potential, ±2 kJ/mol):

Bond dissociation enthalpy:

{"substituent": "tert-butyl", "molecule": "COCNC(=O)C(N)C(C)(C)C", "product": "[CH2]OC + CC(C)(C)C(N)C([NH])=O", "bond_dissociation_enthalpy_kj_per_mol": 407.1}
{"substituent": "4-methoxyphenyl", "molecule": "COCNC(=O)C(N)c1ccc(OC)cc1", "product": "[CH2]OC + COc1ccc(C(N)C([NH])=O)cc1", "bond_dissociation_enthalpy_kj_per_mol": 404.7}
{"substituent": "phenyl", "molecule": "COCNC(=O)C(N)c1ccccc1", "product": "[CH2]OC + [NH]C(=O)C(N)c1ccccc1", "bond_dissociation_enthalpy_kj_per_mol": 412.5}
{"substituent": "bromo", "molecule": "COCNC(=O)C(N)Br", "product": "[CH2]OC + [NH]C(=O)C(N)Br", "bond_dissociation_enthalpy_kj_per_mol": 409.0}
{"substituent": "methylthio", "molecule": "COCNC(=O)C(N)SC", "product": "[CH2]OC + CSC(N)C([NH])=O", "bond_dissociation_enthalpy_kj_per_mol": 403.2}
{"substituent": "amino", "molecule": "COCNC(=O)C(N)N", "product": "[CH2]OC + [NH]C(=O)C(N)N", "bond_dissociation_enthalpy_kj_per_mol": 417.3}
{"substituent": "cyclopropyl", "molecule": "COCNC(=O)C(N)C1CC1", "product": "[CH2]OC + [NH]C(=O)C(N)C1CC1", "bond_dissociation_enthalpy_kj_per_mol": 413.6}
{"substituent": "isopropyl", "molecule": "COCNC(=O)C(N)C(C)C", "product": "[CH2]OC + CC(C)C(N)C([NH])=O", "bond_dissociation_enthalpy_kj_per_mol": 410.6}

{"substituent": "vinyl", "molecule": "C=CCOC(=O)C(O)SC", "product": "C=CCOC(=O)[CH]SC + [OH]", "bond_dissociation_enthalpy_kj_per_mol": 345.1}
{"substituent": "methoxy", "molecule": "COCOC(=O)C(O)SC", "product": "COCOC(=O)[CH]SC + [OH]", "bond_dissociation_enthalpy_kj_per_mol": 341.7}
{"substituent": "carboxy", "molecule": "CSC(O)C(=O)OCC(=O)O", "product": "CS[CH]C(=O)OCC(=O)O + [OH]", "bond_dissociation_enthalpy_kj_per_mol": 349.4}
{"substituent": "formyl", "molecule": "CSC(O)C(=O)OCC=O", "product": "CS[CH]C(=O)OCC=O + [OH]", "bond_dissociation_enthalpy_kj_per_mol": 342.4}
{"substituent": "methylthio", "molecule": "CSCOC(=O)C(O)SC", "product": "CS[CH]C(=O)OCSC + [OH]", "bond_dissociation_enthalpy_kj_per_mol": 343.9}
{"substituent": "fluoro", "molecule": "CSC(O)C(=O)OCF", "product": "CS[CH]C(=O)OCF + [OH]", "bond_dissociation_enthalpy_kj_per_mol": 337.7}
{"substituent": "H", "molecule": "COC(=O)C(O)SC", "product": "COC(=O)[CH]SC + [OH]", "bond_dissociation_enthalpy_kj_per_mol": 343.2}
{"substituent": "aminomethyl", "molecule": "CSC(O)C(=O)OCCN", "product": "CS[CH]C(=O)OCCN + [OH]", "bond_dissociation_enthalpy_kj_per_mol": 344.7}

Proton affinity:

{"substituent": "nitro", "molecule": "CC(C)(C)CC(N)C[N+](=O)[O-]", "product": "CC(C)(C)CC([NH3+])C[N+](=O)[O-]", "proton_affinity_kj_per_mol": 916.9}
{"substituent": "methoxycarbonyl", "molecule": "COC(=O)CC(N)CC(C)(C)C", "product": "COC(=O)CC([NH3+])CC(C)(C)C", "proton_affinity_kj_per_mol": 970.0}
{"substituent": "acetamido", "molecule": "CC(=O)NCC(N)CC(C)(C)C", "product": "CC(=O)NCC([NH3+])CC(C)(C)C", "proton_affinity_kj_per_mol": 996.2}
{"substituent": "methoxy", "molecule": "COCC(N)CC(C)(C)C", "product": "COCC([NH3+])CC(C)(C)C", "proton_affinity_kj_per_mol": 961.1}
{"substituent": "ethyl", "molecule": "CCCC(N)CC(C)(C)C", "product": "CCCC([NH3+])CC(C)(C)C", "proton_affinity_kj_per_mol": 951.2}
{"substituent": "hydroxy", "molecule": "CC(C)(C)CC(N)CO", "product": "CC(C)(C)CC([NH3+])CO", "proton_affinity_kj_per_mol": 950.7}
{"substituent": "carboxy", "molecule": "CC(C)(C)CC(N)CC(=O)O", "product": "CC(C)(C)CC([NH3+])CC(=O)O", "proton_affinity_kj_per_mol": 956.4}
{"substituent": "acetoxy", "molecule": "CC(=O)OCC(N)CC(C)(C)C", "product": "CC(=O)OCC([NH3+])CC(C)(C)C", "proton_affinity_kj_per_mol": 967.7}